## Reaction energies, computed (isolated molecules, 298.15 K, from a machine-learned potential, ±3 kJ/mol)

reaction: type | reaction enthalpy (kJ/mol) | Gibbs energy of reaction (kJ/mol) | log10 K
- NCC1CCCCOC1 + ClCl = NCC1COCCCC1Cl + Cl: chlorination of a saturated carbon | -134 | -131 | 22.9
- NCC1CCCCOC1 + C = CC1CCCCOC1 + CN: exchange of groups with methane | 17 | 8 | -1.4